Enthalpies of isomers, calculated (gas phase, 298.15 K)

C13H17NO2S (±3 kJ/mol):

isomer: relative enthalpy (kJ/mol)
CC(=O)C[C@@H](S)C(=O)NCCc1ccccc1: 0.0
CC(C)(C)c1cccc2cc(S(C)(=O)=O)[nH]c12: 62.6
C=C[C@@H](N/C=C/c1ccc(C)cc1)S(C)(=O)=O: 195.7
C#CCNS(=O)(=O)c1cccc(C(C)(C)C)c1: 252.0

C4H7NO3 (±0.8 kJ/mol):

NC(=O)/C=C(\O)CO: 0.0
NC(=O)/C=C(/O)CO: 29.2

C7H13NO3 (±0.9 kJ/mol):

CC(=O)O/C=C\OCN(C)C: 0.0
CC(=O)O/C=C/OCN(C)C: 0.0

C13H16FN7O (±1.3 kJ/mol):

O=C(Nc1ccnc2nn[nH]c12)[C@@H]1NCC[C@@H]2NCC[C@]21F: 0.0
O=C(Nc1ccnc2nn[nH]c12)[C@@H]1NCC[C@H]2NCC[C@]21F: 0.9
O=C(Nc1ccnc2nn[nH]c12)[C@@H]1NCC[C@@H]2NCC[C@@]21F: 5.3
O=C(Nc1ccnc2nn[nH]c12)[C@@H]1NCC[C@H]2NCC[C@@]21F: 8.7

C11H12F3NO (±3 kJ/mol):

CC(=O)Nc1cccc(CCC(F)(F)F)c1: 0.0
CCCNC(=O)c1cccc(C(F)(F)F)c1: 24.6
Nc1cc(OC(F)(F)F)cc2c1CCCC2: 36.3
C/N=C(\Cc1ccc(C(F)(F)F)cc1)OC: 132.1
COC/C=N/Cc1ccc(C(F)(F)F)cc1: 195.9
CCC[C@@H](N=O)c1ccc(C(F)(F)F)cc1: 281.0

C8H11NO3 (±0.9 kJ/mol):

O=C(/C=C/CC1CC1)C[N+](=O)[O-]: 0.0
O=C(/C=C\CC1CC1)C[N+](=O)[O-]: 10.7